# Calculated tautomeric equilibria (isolated molecules, 298.15 K, ±0.3 to 0.8 kcal/mol)

| tautomer A | tautomer B | ΔH (A to B) (kcal/mol) | ΔG (A to B) (kcal/mol) | B at equilibrium (%) |
| --- | --- | --- | --- | --- |
| C=C(C)c1ccc(COC)[nH]1 | COCC1=NC(=C(C)C)C=C1 | 7.2 | 7.0 | <1 |
| O=C(O)CC=CC=C[N+](=O)[O-] | O=C(O)CC=CC=C=[N+]([O-])O | 41.5 | 40.8 | <1 |
| O=C(O)CC=CC=C[N+](=O)[O-] | [O-][N+](O)=C=CC=CC=C(O)O | 57.6 | 56.7 | <1 |
| O=C(O)CC=CC=C[N+](=O)[O-] | O=[N+]([O-])C=CC=CC=C(O)O | 17.2 | 17.3 | <1 |
| C=CCC(=N)O | C=CC=C(N)O | 7.2 | 7.0 | <1 |
| C=CCC(=N)O | C=CCC(N)=O | -10.2 | -10.6 | >99 |
| N#Cc1ccncc1O | N#CC1C=CN=CC1=O | 28.3 | 27.6 | <1 |
| N#CCC(=O)CCC=O | N#CC=C(O)CC=CO | 13.5 | 14.2 | <1 |
| N#CCC(=O)CCC=O | N#CCC(=O)CC=CO | 8.9 | 9.4 | <1 |
| N#CCC(=O)CCC=O | N#CCC(O)=CC=CO | 14.3 | 14.8 | <1 |
| N#CCC(=O)CCC=O | N#CCC(O)=CCC=O | 8.9 | 9.5 | <1 |
| NCc1cn[nH]c1C=NC1CCc2nonc2C1 | NCC1=CN=NC1=CNC1CCc2nonc2C1 | 13.7 | 14.5 | <1 |
| NCc1cn[nH]c1C=NC1CCc2nonc2C1 | NCc1c[nH]nc1C=NC1CCc2nonc2C1 | 0.2 | 0.5 | 28 |
| CC(=O)Nc1c(S(=O)(=O)Nc2nnno2)n[nH]c1Cl | C=C(O)Nc1c(S(=O)(=O)N=c2nn[nH]o2)n[nH]c1Cl | 54.0 | 54.5 | <1 |
| CC(=O)Nc1c(S(=O)(=O)Nc2nnno2)n[nH]c1Cl | C=C(O)Nc1c(Cl)n[nH]c1S(=O)(=O)Nc1nnno1 | 25.4 | 25.7 | <1 |
| CC(=O)Nc1c(S(=O)(=O)Nc2nnno2)n[nH]c1Cl | CC(=O)Nc1c(Cl)n[nH]c1S(=O)(=O)N=c1nn[nH]o1 | 22.4 | 22.4 | <1 |
| CC(=O)Nc1c(S(=O)(=O)Nc2nnno2)n[nH]c1Cl | CC(O)=Nc1c(S(=O)(=O)N=c2[nH]nno2)n[nH]c1Cl | 13.2 | 13.8 | <1 |
| C=CC1(P(C)C)CC1CC(=O)c1nnon1 | C=CC1(P(C)C)CC1C=C(O)c1nnon1 | 6.5 | 6.6 | <1 |